# Conformers (calculated, gas phase, atoms numbered as in the SMILES, hydrogens last, ±0.1 kcal/mol)

## CNc1cnc(S(=O)(=O)CC[C@@H]2CCC[C@@H]3COC[C@H]23)c(NO)n1

conformer: shape | energy above the lowest (kcal/mol)
- 1: C1-N2-C3-C4 -175°; N5-C6-S7-O8 68°; C6-S7-C10-C11 167°; S7-C10-C11-C12 63°; C10-C11-C12-C13 -180°; C11 on C12 equatorial; C17 on C16 equatorial; C19 on C20 axial; hydrogen bond N22-H···O9 1.96 Å; hydrogen bond O23-H···N24 1.94 Å | 0.00
- 2: C1-N2-C3-C4 -6°; N5-C6-S7-O8 69°; C6-S7-C10-C11 167°; S7-C10-C11-C12 63°; C10-C11-C12-C13 180°; C11 on C12 equatorial; C17 on C16 equatorial; C19 on C20 axial; hydrogen bond N22-H···O9 1.96 Å; hydrogen bond O23-H···N24 1.95 Å | 0.38
- 3: C1-N2-C3-C4 -180°; N5-C6-S7-O8 -65°; C6-S7-C10-C11 -165°; S7-C10-C11-C12 -61°; C10-C11-C12-C13 -57°; C11 on C12 equatorial; C17 on C16 equatorial; C19 on C20 axial; hydrogen bond N22-H···O9 1.95 Å; hydrogen bond O23-H···N24 1.94 Å | 0.50
- 4: C1-N2-C3-C4 180°; N5-C6-S7-O8 -152°; C6-S7-C10-C11 -67°; S7-C10-C11-C12 177°; C10-C11-C12-C13 -174°; C11 on C12 equatorial; C17 on C16 equatorial; C19 on C20 axial; hydrogen bond N22-H···O8 2.01 Å; hydrogen bond O23-H···N24 1.92 Å | 0.64
- 5: C1-N2-C3-C4 -175°; N5-C6-S7-O8 154°; C6-S7-C10-C11 66°; S7-C10-C11-C12 179°; C10-C11-C12-C13 -65°; C11 on C12 equatorial; C17 on C16 equatorial; C19 on C20 axial; hydrogen bond N22-H···O8 2.00 Å; hydrogen bond O23-H···N24 1.93 Å | 0.78

## CNc1cnc(S(N)(=O)=O)cc1C(C)=O

- 1: C1-N2-C3-C4 0°; N5-C6-S7-N8 -48°; C6-S7-N8-H21 62°; C11-C12-C13-C14 0°; hydrogen bond N2-H···O15 1.86 Å | 0.00
- 2: C1-N2-C3-C4 -1°; N5-C6-S7-N8 60°; C6-S7-N8-H21 124°; C11-C12-C13-C14 0°; hydrogen bond N2-H···O15 1.86 Å | 1.20
- 3: C1-N2-C3-C4 -1°; N5-C6-S7-N8 175°; C6-S7-N8-H21 -116°; C11-C12-C13-C14 0°; hydrogen bond N2-H···O15 1.86 Å | 4.03
- 4: C1-N2-C3-C4 -11°; N5-C6-S7-N8 62°; C6-S7-N8-H21 121°; C11-C12-C13-C14 -149° | 10.47

## CNc1cnc(S[C@@H]2C[C@@]2(Cl)C(=O)O)c2c1S[C@H](S(N)(=O)=O)C2

- 1: C1-N2-C3-C4 13°; N5-C6-S7-C8 -3°; C6-S7-C8-C9 144°; C9-C10-C12-O13 -41°; C10-C12-O14-H32 -8°; hydrogen bond O14-H···N5 1.80 Å | 0.00
- 2: C1-N2-C3-C4 14°; N5-C6-S7-C8 122°; C6-S7-C8-C9 -164°; C9-C10-C12-O13 34°; C10-C12-O14-H32 -163°; hydrogen bond O14-H···O21 2.18 Å; hydrogen bond N20-H···O13 2.00 Å | 0.52
- 3: C1-N2-C3-C4 -12°; N5-C6-S7-C8 -4°; C6-S7-C8-C9 144°; C9-C10-C12-O13 -41°; C10-C12-O14-H32 -8°; hydrogen bond O14-H···N5 1.79 Å | 0.81
- 4: C1-N2-C3-C4 -13°; N5-C6-S7-C8 17°; C6-S7-C8-C9 142°; C9-C10-C12-O13 -154°; C10-C12-O14-H32 178° | 1.89
- 5: C1-N2-C3-C4 12°; N5-C6-S7-C8 -6°; C6-S7-C8-C9 144°; C9-C10-C12-O13 -40°; C10-C12-O14-H32 -8°; hydrogen bond O14-H···N5 1.79 Å | 2.50

## CNc1cnc(S[C@@H]2C[C@]2(Cl)C(=O)O)c2c1S[C@@H](S(N)(=O)=O)C2

- 1: C1-N2-C3-C4 12°; N5-C6-S7-C8 -34°; C6-S7-C8-C9 159°; C9-C10-C12-O13 37°; C10-C12-O14-H32 16°; hydrogen bond O14-H···N5 1.80 Å | 0.00
- 2: C1-N2-C3-C4 -13°; N5-C6-S7-C8 37°; C6-S7-C8-C9 128°; C9-C10-C12-O13 -10°; C10-C12-O14-H32 -1° | 2.77
- 3: C1-N2-C3-C4 13°; N5-C6-S7-C8 0°; C6-S7-C8-C9 144°; C9-C10-C12-O13 -14°; C10-C12-O14-H32 179° | 3.24
- 4: C1-N2-C3-C4 132°; N5-C6-S7-C8 -35°; C6-S7-C8-C9 159°; C9-C10-C12-O13 36°; C10-C12-O14-H32 17°; hydrogen bond O14-H···N5 1.79 Å | 3.46
- 5: C1-N2-C3-C4 12°; N5-C6-S7-C8 1°; C6-S7-C8-C9 155°; C9-C10-C12-O13 175°; C10-C12-O14-H32 -176° | 4.14

## CNc1cnc([N+](=O)[O-])cc1[P@@](C)[C@@H](C)SCOC(F)(F)F

- 1: C1-N2-C3-C4 12°; N5-C6-N7-O8 -180°; C10-C11-P12-C13 -23°; C11-P12-C14-C15 57°; P12-C14-S16-C17 -68° | 0.00
- 2: C1-N2-C3-C4 12°; N5-C6-N7-O8 -178°; C10-C11-P12-C13 0°; C11-P12-C14-C15 -173°; P12-C14-S16-C17 -179° | 0.76
- 3: C1-N2-C3-C4 13°; N5-C6-N7-O8 -177°; C10-C11-P12-C13 -3°; C11-P12-C14-C15 173°; P12-C14-S16-C17 -94° | 2.12
- 4: C1-N2-C3-C4 -13°; N5-C6-N7-O8 0°; C10-C11-P12-C13 -106°; C11-P12-C14-C15 168°; P12-C14-S16-C17 145° | 2.36
- 5: C1-N2-C3-C4 10°; N5-C6-N7-O8 1°; C10-C11-P12-C13 -5°; C11-P12-C14-C15 -20°; P12-C14-S16-C17 -180° | 2.46